# Geometry (computed, gas phase, Å, at the energy minimum)

## CS[C@@H]1O[C@H]1CCO, C5H10O2S

Rotational constants (GHz): 4.039, 0.839, 0.769

18
C5H10O2S
H 2.2347 1.9498 1.7161
C -2.2486 -0.6048 0.1658
H -3.3250 -0.6314 0.0100
S 2.1241 1.2605 -0.5928
C -0.0567 -0.3986 -1.1162
H -2.0284 0.3062 0.7324
H 3.0241 0.3698 1.4547
H 0.4783 -0.5645 -2.0457
H -0.9646 -1.7814 0.9745
O 0.6299 -0.9648 0.0187
H -1.9577 0.2343 -1.7952
O -1.9257 -1.7575 0.9156
H 3.8211 1.8652 0.9343
H 0.0319 0.9766 0.6107
H -1.7658 -1.5117 -1.7022
C -1.5500 -0.5755 -1.1848
C 2.8633 1.3647 1.0488
C 0.6153 0.4632 -0.1448

## CS[C@@]1(/C=C/[C@@]2(C)CCC[C@@H]([P@@](C)CC(C)C)OCC2)CN1, C18H34NOPS

Rotational constants (GHz): 0.591, 0.084, 0.082

56
C18H34NOPS
C 1.7051 2.3913 0.5436
H -3.0802 -4.5803 -2.7627
C 1.7313 -0.4479 -0.7567
H -0.8499 3.4104 0.2458
C -3.8235 -3.2560 -1.2210
H -2.8832 -4.4285 0.3160
H -0.4228 -3.8673 1.4715
H 1.6544 3.4018 3.5000
C 0.4740 1.6996 0.0155
H 1.0773 -1.8975 -2.2288
C -3.9807 -4.4437 -2.1630
C -0.1420 0.9209 1.2008
H 0.8928 -4.4383 0.4246
H -4.8206 -4.2918 -2.8412
P -0.9881 -3.6324 -0.9037
H -0.0053 0.4631 -1.6728
H 2.7170 -0.4042 -1.2211
H 1.9019 -0.4573 0.3195
H 4.1350 4.5859 -0.7786
C -0.5512 2.6942 -0.5201
C 0.8993 0.7818 -1.1497
H -4.1566 -5.3653 -1.6074
H 2.4753 1.7202 0.9186
C -0.1877 -4.4098 0.5566
H -2.7515 -2.0303 -2.6496
H 4.2952 2.7335 0.5872
C -2.6976 -3.4858 -0.2064
H -1.8068 -0.3142 1.7339
C 2.5539 3.9440 3.7850
C 3.1585 4.3114 1.1683
C -0.3777 -1.8858 -0.6731
H -4.7488 -3.1601 -0.6446
H -2.6896 -2.7012 0.5559
C -3.6368 -1.9672 -2.0132
H 1.1725 4.4148 0.2831
H -4.4940 -1.7852 -2.6615
C 4.2607 4.7493 0.2831
H -3.5246 -1.1058 -1.3526
H 3.4087 3.2716 3.8098
H 1.4459 1.3997 -1.8649
H -0.1524 3.2471 -1.3714
C 1.9267 3.7060 0.6023
H -1.4457 2.1685 -0.8563
H -0.5405 -5.4370 0.6393
C -1.1425 -0.1842 0.8779
H -0.6325 1.6567 1.8443
O -0.5243 -1.4490 0.6719
H 1.6621 -2.5922 -0.7293
S 2.8850 5.2910 2.6380
H 0.6420 0.4648 1.8088
H -1.0148 -1.2708 -1.3150
H 2.4121 4.3888 4.7668
H 4.8564 5.6027 0.5723
H -1.7660 0.0736 0.0157
N 4.4222 3.5678 1.1513
C 1.0723 -1.7713 -1.1432

## CS[C@@]1(/C=C/[C@@]2(C)CCC[C@H]([P@](C)CC(C)C)OCC2)CN1, C18H34NOPS

Rotational constants (GHz): 0.377, 0.104, 0.094

56
C18H34NOPS
H 0.2422 5.4997 1.2073
C 0.3109 -2.1470 -0.3713
C -1.3340 0.4859 -2.1820
H 0.1878 -1.5919 -2.4550
C -0.4981 -1.9002 -1.6666
C -1.7941 -3.6024 2.6125
H 2.1459 -3.2004 0.1418
H -1.9362 -0.7523 -0.5135
H -3.0298 -5.4292 2.4892
H -2.5199 -1.2735 -2.0683
H 1.2964 -1.1215 1.2356
H -2.3695 -2.3632 5.0655
H 0.9512 6.0689 -0.3045
C 0.4198 5.2378 0.1642
H -0.9042 -2.8696 -1.9674
C -1.6395 -0.8778 -1.5589
H 1.0192 3.4961 -4.3487
O 1.0268 0.5496 -1.6758
H -0.6424 -1.7889 2.2658
H 0.7080 3.1617 0.5737
S -1.0584 -4.1395 4.1536
H -1.0493 -2.8689 6.1421
C 1.4515 3.5496 -1.4043
H -2.8731 -4.4995 0.9164
C -0.1970 1.2672 -1.5362
C 1.5437 -2.9800 -0.7403
C -2.7915 -4.4998 1.9944
P -0.0808 2.9829 -2.2620
C -0.5478 -2.9908 0.5399
H -0.0871 2.1424 -4.5518
H 1.4953 1.8788 -3.7811
H 1.8326 4.4082 -1.9669
H -0.8521 -3.9405 0.1057
H 2.1627 -2.4540 -1.4669
C 0.6630 2.5735 -3.8907
H 2.2007 2.7566 -1.4827
C -1.3185 -2.6381 5.1144
H -0.5434 5.1325 -0.3333
C 0.7332 -0.8564 0.3355
C 2.5951 4.1393 0.7455
H -3.4443 -2.5692 2.0434
H -0.6923 -1.8218 4.7608
H 1.8411 0.9668 0.1767
C -0.9482 -2.7095 1.7814
H -1.0871 0.3395 -3.2374
H 3.1759 4.9171 0.2459
C 1.2474 3.9626 0.0557
N -3.2347 -3.2958 2.7221
H -0.1555 -0.3265 0.6843
H 2.5427 -0.3634 -0.7435
H -0.4212 1.4171 -0.4737
H 1.2405 -3.9272 -1.1885
C 1.6017 0.1056 -0.4589
H 3.1786 3.2184 0.7188
H -2.2317 1.1082 -2.1500
H 2.4680 4.4329 1.7880

## CS[C@@]1(/C=C\[C@@]2(C)CCC[C@H]([P@@](C)CC(C)C)OCC2)CN1, C18H34NOPS

Rotational constants (GHz): 0.415, 0.117, 0.106

56
C18H34NOPS
O -0.7188 -0.1769 -0.7503
H -1.6936 2.4595 1.9406
H -5.6452 1.5731 -1.9656
H -0.5382 -1.0422 1.5828
H 0.8000 -0.7112 3.9587
C 0.9342 0.4441 2.1178
H -1.3002 3.0941 -0.3851
N 4.4777 -2.3310 2.8125
H 0.7973 1.0780 -3.7936
H 5.2488 -0.6617 -0.3211
H 2.7061 1.7077 2.2278
H 4.4617 0.3029 2.0222
H -5.0028 1.3838 -3.5980
H -4.1265 2.3551 -2.4208
H -1.5985 0.7632 1.5497
H -5.1476 -1.1786 -3.2912
C -0.1041 0.4661 -3.7688
C -2.6891 -0.0039 -2.9142
H 0.2668 1.5584 -1.2356
C -1.5271 2.0499 -0.1535
C 0.4728 0.2523 3.5688
H 0.8734 1.0361 4.2126
H -2.1929 -0.9193 -2.5848
H 0.5652 2.5428 2.3059
S 3.5813 -2.3222 0.2309
C 3.4822 -0.1680 2.0142
H 0.8650 2.0361 0.6717
H -0.6163 0.2854 3.6251
H -0.4129 0.2812 -4.7971
C -4.7281 1.4549 -2.5433
P -1.4422 1.3602 -2.8811
H -5.7798 -0.9149 -1.6651
H 0.1177 -0.4879 -3.2880
H 5.4173 -2.1652 -1.2416
H 2.5254 -2.0687 3.7877
C -1.1818 1.7389 1.3019
H 4.7782 -1.6537 3.5078
H -2.9490 -0.1314 -3.9714
H -3.7045 0.2996 -1.0569
C 0.3271 1.7602 1.5814
C -4.8647 -1.0271 -2.2474
C -3.9742 0.2032 -2.1119
C -0.7601 1.1823 -1.1533
C 3.0269 -2.5388 2.9539
H -2.6021 1.9291 -0.2965
H 2.6882 -3.5307 2.6902
C 5.2160 -1.7470 -0.2586
H 1.3472 -0.0506 -0.5602
H 5.9544 -2.1134 0.4510
C 2.4342 0.6611 2.1128
H 1.0956 -1.6325 1.5987
C 3.5488 -1.6517 1.8906
H -4.3501 -1.9247 -1.9046
C 0.4849 -0.7810 1.3037
C 0.5102 -0.6658 -0.2171
H 0.6459 -1.6593 -0.6438

## O=CCNc1cccc(Cl)c1, C8H8ClNO

Rotational constants (GHz): 1.983, 0.461, 0.376

19
C8H8ClNO
H -1.8636 -0.4888 0.7695
H -1.1061 2.2835 0.6867
H -2.3475 2.3242 2.8277
H 1.0785 1.5270 -0.0935
C -0.1296 -1.5794 -0.7828
C 1.0190 0.5189 -0.4743
C 0.9433 -2.0569 -1.5131
C -2.2863 1.4152 2.2087
H 0.9088 -3.0607 -1.9121
H -0.9980 -2.2029 -0.6170
C -1.1154 1.3549 1.2687
N -1.2017 0.1952 0.4385
Cl 3.4598 1.0275 -1.4770
C -0.1058 -0.2806 -0.2538
C 2.0799 0.0109 -1.2147
H -0.2076 1.3753 1.8911
H 2.9090 -1.6315 -2.3142
O -3.1059 0.5358 2.3055
C 2.0691 -1.2675 -1.7439